Relaxed molecules: calculated positions (Å); atoms in the order of the SMILES, hydrogens last

C1: at (3.73, 0.35, 0.50)
O2: at (2.31, 0.55, 0.40)
C3: at (1.60, -0.59, 0.45)
O4: at (2.10, -1.69, 0.56)
C5: at (0.16, -0.31, 0.34)
C6: at (-0.68, -1.34, 0.33)
O7: at (-2.03, -1.31, 0.26)
C8: at (-2.63, -0.04, 0.19)
C9: at (-2.49, 0.57, -1.19)
O10: at (-2.06, 0.03, -2.16)
O11: at (-2.97, 1.83, -1.17)
H12: at (4.08, -0.27, -0.31)
H13: at (3.98, -0.12, 1.45)
H14: at (4.16, 1.34, 0.44)
H15: at (-0.13, 0.73, 0.24)
H16: at (-0.31, -2.35, 0.40)
H17: at (-2.22, 0.64, 0.94)
H18: at (-3.68, -0.19, 0.39)
H19: at (-2.91, 2.17, -2.07)

SMILES: COC(=O)/C=C/OCC(=O)O


C1: at (-2.46, 1.99, 1.93)
C2: at (-2.15, 0.67, 1.28)
O3: at (-2.71, 0.30, 0.26)
N4: at (-1.23, -0.11, 1.91)
C5: at (-0.80, -1.33, 1.27)
N6: at (0.04, -1.11, 0.11)
C7: at (1.30, -0.67, 0.28)
O8: at (1.83, -0.54, 1.37)
C9: at (2.09, -0.34, -0.96)
O10: at (1.26, -0.50, -2.12)
C11: at (1.85, -0.19, -3.29)
F12: at (0.98, -0.37, -4.25)
F13: at (2.92, -0.95, -3.53)
F14: at (2.27, 1.08, -3.32)
H15: at (-1.84, 2.18, 2.81)
H16: at (-3.51, 1.99, 2.22)
H17: at (-2.31, 2.78, 1.20)
H18: at (-0.62, 0.30, 2.59)
H19: at (-0.23, -1.91, 1.99)
H20: at (-1.67, -1.88, 0.95)
H21: at (-0.40, -1.02, -0.80)
H22: at (2.45, 0.68, -0.88)
H23: at (2.94, -1.02, -1.01)

SMILES: CC(=O)NCNC(=O)COC(F)(F)F


C1: at (1.90, -0.62, -0.87)
S2: at (0.27, -1.19, -0.50)
O3: at (-0.13, -2.07, -1.56)
O4: at (0.26, -1.65, 0.86)
C5: at (-0.80, 0.24, -0.63)
C6: at (-0.95, 1.14, 0.58)
N7: at (-1.48, 0.46, 1.69)
Cl8: at (0.67, 2.00, 0.90)
H9: at (1.90, -0.18, -1.87)
H10: at (2.51, -1.52, -0.86)
H11: at (2.22, 0.08, -0.12)
H12: at (-0.46, 0.81, -1.50)
H13: at (-1.77, -0.21, -0.86)
H14: at (-1.59, 1.97, 0.32)
H15: at (-0.93, -0.35, 1.95)
H16: at (-1.62, 1.07, 2.48)

SMILES: CS(=O)(=O)C[C@@H](N)Cl


C1: at (-2.20, 3.69, -0.30)
S2: at (-2.00, 1.90, -0.39)
C3: at (-0.31, 1.85, -0.81)
C4: at (0.36, 0.70, -1.01)
O5: at (-0.32, -0.50, -0.95)
C6: at (-0.48, -1.10, 0.28)
C7: at (-1.12, -2.34, 0.27)
C8: at (-1.32, -3.02, 1.46)
C9: at (-0.90, -2.47, 2.66)
C10: at (-0.27, -1.23, 2.66)
C11: at (-0.06, -0.54, 1.47)
C12: at (1.78, 0.61, -1.39)
C13: at (2.22, -0.44, -2.38)
C14: at (2.61, -0.57, -0.94)
H15: at (-3.24, 3.88, -0.05)
H16: at (-1.57, 4.12, 0.47)
H17: at (-1.98, 4.15, -1.26)
H18: at (0.21, 2.79, -0.92)
H19: at (-1.44, -2.75, -0.68)
H20: at (-1.82, -3.98, 1.44)
H21: at (-1.06, -3.00, 3.59)
H22: at (0.06, -0.79, 3.59)
H23: at (0.42, 0.43, 1.48)
H24: at (2.28, 1.56, -1.44)
H25: at (2.97, -0.15, -3.09)
H26: at (1.45, -1.11, -2.75)
H27: at (2.11, -1.33, -0.36)
H28: at (3.63, -0.37, -0.66)

SMILES: CS/C=C(\Oc1ccccc1)C1CC1